# Conformers (calculated, gas phase, atoms numbered as in the SMILES, hydrogens last, ±0.4 kJ/mol)

## CP(C)[C@@H]1CC[C@H]1C(F)F

{"conformer": "1", "shape": "C1-P2-C4-C5 -69°; C6-C7-C8-F9 174°", "delta_e_kj_per_mol": 0.00}
{"conformer": "2", "shape": "C1-P2-C4-C5 166°; C6-C7-C8-F9 -65°", "delta_e_kj_per_mol": 3.89}
{"conformer": "3", "shape": "C1-P2-C4-C5 46°; C6-C7-C8-F9 174°", "delta_e_kj_per_mol": 6.56}

## CP(C)[C@@H]1CC[C@@H]1CC#N

{"conformer": "1", "shape": "C1-P2-C4-C5 -73°; C6-C7-C8-C9 177°", "delta_e_kj_per_mol": 0.00}
{"conformer": "2", "shape": "C1-P2-C4-C5 -174°; C6-C7-C8-C9 70°", "delta_e_kj_per_mol": 2.56}
{"conformer": "3", "shape": "C1-P2-C4-C5 -68°; C6-C7-C8-C9 66°", "delta_e_kj_per_mol": 6.34}
{"conformer": "4", "shape": "C1-P2-C4-C5 -171°; C6-C7-C8-C9 -39°", "delta_e_kj_per_mol": 8.24}
{"conformer": "5", "shape": "C1-P2-C4-C5 -82°; C6-C7-C8-C9 -44°", "delta_e_kj_per_mol": 11.00}

## CP(C)[C@@H]1CC[C@H]1Cc1ccccc1

{"conformer": "1", "shape": "C1-P2-C4-C5 -80°; C6-C7-C8-C9 171°; C7-C8-C9-C10 -101°", "delta_e_kj_per_mol": 0.00}
{"conformer": "2", "shape": "C1-P2-C4-C5 164°; C6-C7-C8-C9 172°; C7-C8-C9-C10 78°", "delta_e_kj_per_mol": 2.64}
{"conformer": "3", "shape": "C1-P2-C4-C5 -175°; C6-C7-C8-C9 -67°; C7-C8-C9-C10 97°", "delta_e_kj_per_mol": 2.94}
{"conformer": "4", "shape": "C1-P2-C4-C5 -170°; C6-C7-C8-C9 53°; C7-C8-C9-C10 91°", "delta_e_kj_per_mol": 3.22}
{"conformer": "5", "shape": "C1-P2-C4-C5 -58°; C6-C7-C8-C9 57°; C7-C8-C9-C10 -90°", "delta_e_kj_per_mol": 3.66}

## CP(C)[C@@H]1CC[C@H]1[N+](=O)[O-]

{"conformer": "1", "shape": "C1-P2-C4-C5 -80°; C6-C7-N8-O9 41°", "delta_e_kj_per_mol": 0.00}
{"conformer": "2", "shape": "C1-P2-C4-C5 68°; C6-C7-N8-O9 46°", "delta_e_kj_per_mol": 0.95}
{"conformer": "3", "shape": "C1-P2-C4-C5 -68°; C6-C7-N8-O9 174°", "delta_e_kj_per_mol": 1.05}
{"conformer": "4", "shape": "C1-P2-C4-C5 180°; C6-C7-N8-O9 22°", "delta_e_kj_per_mol": 4.00}
{"conformer": "5", "shape": "C1-P2-C4-C5 61°; C6-C7-N8-O9 -150°", "delta_e_kj_per_mol": 5.52}